## Computed bonds broken and formed (isolated molecules, 298.15 K, bond dissociation enthalpies in kcal/mol, machine-learned potential, ±0.5 kcal/mol)

N#CCC=CC=CN + hydrogen chloride, Cl → N#CCC=CC=CCl + ammonia, N
Broken: C-N in N#CCC=CC=CN 104.2, Cl-H in hydrogen chloride, Cl 103.0
Formed: C-Cl in N#CCC=CC=CCl 95.8, N-H in ammonia, N 107.2
ΔH = 207.2 - 203.0 = 4.2 kcal/mol

OCCCCCF + hydrogen sulfide, S → FCCCS + ethanol, CCO
Broken: C-C in OCCCCCF 89.1, S-H in hydrogen sulfide, S 90.9
Formed: C-S in FCCCS 75.0, C-H in ethanol, CCO 101.9
ΔH = 180.0 - 176.9 = 3.1 kcal/mol